Computed conformers (isolated molecules, atoms numbered as in the SMILES, hydrogens last, machine-learned potential, ±0.4 kJ/mol):

**C(=C\[C@H]1C[C@H]1/N=N/[C@@H]1CN[C@@H]1Nc1ncco1)/c1nnon1**

{"conformer": "1", "shape": "C1-C2-C3-C4 149°; C4-C5-N6-N7 -148°; N6-N7-C8-C9 -124°; N10-C11-N12-C13 80°; C11-N12-C13-N14 16°", "delta_e_kj_per_mol": 0.0}
{"conformer": "2", "shape": "C1-C2-C3-C4 -99°; C4-C5-N6-N7 -144°; N6-N7-C8-C9 -132°; N10-C11-N12-C13 -173°; C11-N12-C13-N14 -11°", "delta_e_kj_per_mol": 10.2}
{"conformer": "3", "shape": "C1-C2-C3-C4 12°; C4-C5-N6-N7 6°; N6-N7-C8-C9 -88°; N10-C11-N12-C13 -166°; C11-N12-C13-N14 -17°", "delta_e_kj_per_mol": 12.9}
{"conformer": "4", "shape": "C1-C2-C3-C4 -28°; C4-C5-N6-N7 -155°; N6-N7-C8-C9 -149°; N10-C11-N12-C13 168°; C11-N12-C13-N14 14°", "delta_e_kj_per_mol": 28.3}
{"conformer": "5", "shape": "C1-C2-C3-C4 26°; C4-C5-N6-N7 -151°; N6-N7-C8-C9 -138°; N10-C11-N12-C13 -176°; C11-N12-C13-N14 16°", "delta_e_kj_per_mol": 32.3}

**C(=C/[C@H]1C[C@]23CCSC[C@@H]2CCC[C@H]3CN1)/Oc1nnn[nH]1**

{"conformer": "1", "shape": "C1-C2-C3-C4 127°; C2-C1-O17-C18 67°; C1-O17-C18-N19 -1°", "delta_e_kj_per_mol": 0.0}
{"conformer": "2", "shape": "C1-C2-C3-C4 75°; C2-C1-O17-C18 174°; C1-O17-C18-N19 -4°", "delta_e_kj_per_mol": 1.1}
{"conformer": "3", "shape": "C1-C2-C3-C4 135°; C2-C1-O17-C18 89°; C1-O17-C18-N19 140°; hydrogen bond N22-H···N16 1.88 Å", "delta_e_kj_per_mol": 3.9}
{"conformer": "4", "shape": "C1-C2-C3-C4 -126°; C2-C1-O17-C18 164°; C1-O17-C18-N19 -3°", "delta_e_kj_per_mol": 6.8}
{"conformer": "5", "shape": "C1-C2-C3-C4 115°; C2-C1-O17-C18 -177°; C1-O17-C18-N19 3°", "delta_e_kj_per_mol": 8.2}

**C(=C/[C@H]1C[C@@]23CCSC[C@@H]2CCC[C@H]3CN1)/Oc1nnn[nH]1**

{"conformer": "1", "shape": "C1-C2-C3-C4 -133°; C2-C1-O17-C18 100°; C1-O17-C18-N19 102°; C2 on C3 equatorial; C6 on C5 axial; C10 on C5 equatorial; C13 on C14 axial; C4 on C5 equatorial; C14 on C5 axial; C11 on C10 equatorial; C4 on C5 axial; C6 on C5 equatorial; C9 on C10 axial; C15 on C14 equatorial; hydrogen bond N22-H···N16 2.02 Å", "delta_e_kj_per_mol": 0.0}
{"conformer": "2", "shape": "C1-C2-C3-C4 107°; C2-C1-O17-C18 176°; C1-O17-C18-N19 0°", "delta_e_kj_per_mol": 17.1}
{"conformer": "3", "shape": "C1-C2-C3-C4 138°; C2-C1-O17-C18 85°; C1-O17-C18-N19 132°; hydrogen bond N22-H···N16 1.82 Å", "delta_e_kj_per_mol": 18.2}
{"conformer": "4", "shape": "C1-C2-C3-C4 -99°; C2-C1-O17-C18 179°; C1-O17-C18-N19 3°", "delta_e_kj_per_mol": 25.4}
{"conformer": "5", "shape": "C1-C2-C3-C4 -74°; C2-C1-O17-C18 173°; C1-O17-C18-N19 -1°", "delta_e_kj_per_mol": 27.4}

**C(=C/[C@H]1C[C@H]2CC[C@H]2CCS1)/c1ccccc1**

{"conformer": "1", "shape": "C1-C2-C3-C4 132°; C2-C1-C12-C13 -143°", "delta_e_kj_per_mol": 0.0}
{"conformer": "2", "shape": "C1-C2-C3-C4 134°; C2-C1-C12-C13 39°", "delta_e_kj_per_mol": 0.8}
{"conformer": "3", "shape": "C1-C2-C3-C4 111°; C2-C1-C12-C13 -45°", "delta_e_kj_per_mol": 5.0}
{"conformer": "4", "shape": "C1-C2-C3-C4 107°; C2-C1-C12-C13 140°", "delta_e_kj_per_mol": 5.2}

**C(=C/[C@H]1C[C@H]2CC[C@@H]2CCS1)/c1ccccc1**

{"conformer": "1", "shape": "C1-C2-C3-C4 133°; C2-C1-C12-C13 -142°", "delta_e_kj_per_mol": 0.0}
{"conformer": "2", "shape": "C1-C2-C3-C4 133°; C2-C1-C12-C13 40°", "delta_e_kj_per_mol": 8.4}
{"conformer": "3", "shape": "C1-C2-C3-C4 -40°; C2-C1-C12-C13 -53°", "delta_e_kj_per_mol": 13.2}

**C(=C/[C@H]1C[C@@H]2CC[C@H]2CCS1)/c1ccccc1**

{"conformer": "1", "shape": "C1-C2-C3-C4 130°; C2-C1-C12-C13 -138°", "delta_e_kj_per_mol": 0.0}
{"conformer": "2", "shape": "C1-C2-C3-C4 113°; C2-C1-C12-C13 136°", "delta_e_kj_per_mol": 4.4}
{"conformer": "3", "shape": "C1-C2-C3-C4 133°; C2-C1-C12-C13 -143°", "delta_e_kj_per_mol": 7.0}